## Geometry, calculated (gas phase, Å, at the energy minimum)

### CSCOc1n[nH]cc1F, C5H7FN2OS

17
C5H7FN2OS
C 1.1806 -0.6935 2.7222
S 1.1848 -1.5741 1.1494
C -0.5629 -1.4358 0.7750
O -0.9786 -0.1048 0.4831
C -0.6219 0.3517 -0.7304
N -0.2338 -0.4179 -1.7329
N -0.0135 0.4412 -2.7494
C -0.2413 1.7336 -2.4217
C -0.6401 1.7046 -1.1111
F -0.9799 2.7376 -0.3460
H 2.2121 -0.6348 3.0597
H 0.5913 -1.2284 3.4641
H 0.7920 0.3126 2.5882
H -0.7646 -2.0954 -0.0657
H -1.1517 -1.7270 1.6398
H 0.3355 0.0821 -3.6156
H -0.1082 2.5485 -3.1086

Rotational constants (GHz): 2.094, 0.709, 0.606

### CSC[P@@](C)[C@@]1(C(C)(C)C#N)C[C@H]2CC[C@H](SC)[C@@H]2N[C@H](C)C1, C18H33N2PS2

56
C18H33N2PS2
C -2.0780 -2.0749 3.8355
S -1.6881 -0.4717 3.1140
C -2.7959 -0.5602 1.6850
P -2.7781 0.8285 0.4634
C -2.6099 2.2370 1.6290
C -1.1149 0.6940 -0.4617
C -1.3127 1.5522 -1.7823
C -2.3584 0.9564 -2.7416
C -0.0137 1.7666 -2.5799
C -1.7735 2.9072 -1.4244
N -2.1022 3.9921 -1.1909
C 0.0542 1.2491 0.3766
C 1.4739 0.7774 0.0638
C 2.5345 1.6498 0.7319
C 3.8148 0.8249 0.5965
C 3.3607 -0.6473 0.6981
S 4.2132 -1.7731 -0.4321
C 3.7453 -1.1337 -2.0492
C 1.8077 -0.6058 0.6172
N 1.2181 -1.6809 -0.1534
C -0.2318 -1.7806 0.0171
C -0.6548 -3.1914 -0.3636
C -0.9525 -0.7815 -0.9008
H -1.4870 -2.1755 4.7428
H -3.1345 -2.1339 4.0896
H -1.8183 -2.8791 3.1482
H -3.8235 -0.5791 2.0561
H -2.6314 -1.4980 1.1520
H -1.7051 2.2114 2.2335
H -3.4676 2.1811 2.3008
H -2.6595 3.1760 1.0857
H -3.2933 0.7410 -2.2313
H -1.9739 0.0416 -3.1877
H -2.5545 1.6668 -3.5431
H 0.7140 2.3489 -2.0209
H 0.4284 0.8111 -2.8575
H -0.2499 2.3109 -3.4933
H 0.0182 2.3420 0.3218
H -0.1153 1.0037 1.4276
H 1.6703 0.7504 -1.0085
H 2.6144 2.6378 0.2785
H 2.2715 1.7900 1.7844
H 4.5672 1.0644 1.3453
H 4.2648 1.0084 -0.3790
H 3.6462 -1.0598 1.6667
H 4.0584 -0.0991 -2.1754
H 4.2705 -1.7443 -2.7808
H 2.6717 -1.2302 -2.1879
H 1.4380 -0.6236 1.6567
H 1.6556 -2.5551 0.1140
H -0.4995 -1.5959 1.0642
H -0.1451 -3.9308 0.2553
H -0.4062 -3.3900 -1.4071
H -1.7288 -3.3263 -0.2363
H -1.9501 -1.1765 -1.1176
H -0.4039 -0.8223 -1.8452

Rotational constants (GHz): 0.264, 0.169, 0.135